**Calculated isomers of C8H13NO3 (isolated molecules, 298.15 K, ±0.2 kcal/mol)**

| isomer | ΔH relative to the lowest isomer listed (kcal/mol) |
| --- | --- |
| NC(=O)[C@@H]1CCC[C@@H](C(=O)O)C1 | 0.0 |
| NC(=O)[C@@H]1CCC[C@H](C(=O)O)C1 | 0.7 |